Isomers of C6H9F4N, computed (isolated molecules, 298.15 K, from a machine-learned potential, ±0.9 kJ/mol):

| isomer | relative enthalpy (kJ/mol) |
| --- | --- |
| F[C@H]1CC[C@H](C(F)(F)F)NC1 | 0 |
| F[C@H]1CC[C@@H](C(F)(F)F)NC1 | 0 |